## Geometry, computed (gas phase, Å, at the energy minimum)

11
C3H2FN3O2
O 0.7586 1.4192 2.2104
O 1.4505 2.4623 0.4302
F -1.4008 -2.3798 -0.6663
H -0.3503 -0.7781 -2.4853
N -0.2682 -0.5588 -1.5087
C 0.2916 0.4997 0.1938
H -0.6074 -0.8839 1.7125
C -0.4016 -0.6165 0.6953
N 0.8842 1.5488 0.9988
C -0.7383 -1.2636 -0.4603
N 0.3817 0.5507 -1.1205
SMILES: O=[N+]([O-])c1cc(F)[nH]n1

17
C5H8N2O2
H -3.6707 0.6127 -0.8231
C -0.7000 0.1017 0.9240
C 0.4953 -0.4880 0.2284
C -1.7083 0.6114 -0.0598
H -1.1511 -0.6553 1.5678
H 2.5528 -1.2463 0.5269
N 1.4919 0.4829 -0.2391
C -2.9803 0.2199 -0.0916
H -0.3498 0.9158 1.5629
C 1.8640 -0.4648 0.8114
H 2.0378 -0.0018 1.7714
H 0.2925 -1.2925 -0.4681
N 2.0388 0.1774 -1.5202
H -3.3640 -0.5011 0.6186
O 3.2331 -0.0353 -1.5735
H -1.3444 1.3303 -0.7850
O 1.2625 0.2330 -2.4510
SMILES: C=CC[C@@H]1CN1[N+](=O)[O-]

24
C9H14O
H -3.3446 1.9617 -0.7504
C 1.2044 -0.9558 -1.2153
C -0.2900 -0.3531 0.8675
C 2.4682 -1.7444 -0.8167
O -1.4229 2.6876 -1.0158
C -1.1293 0.7435 0.3856
H 1.3391 -2.6175 0.8263
C -2.7393 2.8403 -0.5207
H 2.6380 -2.7081 -1.2902
H -2.7320 3.0001 0.5589
H 3.3621 -1.1315 -0.9232
H -1.7442 -1.0377 2.2361
H -0.1617 -1.9884 2.2110
H 2.6725 -1.6211 1.4453
C 1.0740 -0.5228 0.2717
H 1.2982 -0.1835 -1.9757
H -3.1516 3.7111 -1.0182
H 0.2657 1.6142 -0.9611
C 1.9529 -1.7378 0.6382
H -2.1234 0.8062 0.8068
H 0.3853 -1.6236 -1.4815
H 1.6539 0.3926 0.4218
C -0.7551 -1.1756 1.8209
C -0.7198 1.6436 -0.5213
SMILES: C=C(/C=C/OC)C1CCC1

24
C9H14O
H 1.6557 0.5258 -1.0918
C 0.6041 0.8138 -1.1109
C -0.5230 -2.1259 0.3643
C 1.2880 0.3483 2.4134
H -0.1797 3.0842 0.8692
C 0.4660 2.3765 0.3536
H -2.6757 -1.7645 -2.0024
C 0.0454 0.8910 0.3332
H -1.0417 0.8202 0.2828
H -0.5298 2.6217 -1.5806
H 0.8933 -2.1591 1.8367
H 1.6696 -0.3582 3.1379
C -1.8924 -2.3235 -1.5014
H -1.1019 -2.5643 -2.2142
O -1.3979 -1.4970 -0.4620
H -2.3088 -3.2485 -1.0974
C 0.3265 -1.5009 1.1910
H -0.5806 -3.2095 0.3550
C 0.4490 2.3469 -1.1902
H 1.4870 2.4881 0.7172
H 0.0680 0.1967 -1.8272
H 1.2152 2.9110 -1.7164
C 0.5693 -0.0672 1.3577
H 1.4943 1.3945 2.5826
SMILES: C=C(/C=C\OC)C1CCC1

19
C6H9NO2S
H -0.4883 1.9253 -3.8861
H -1.4747 1.5694 -2.4539
C 0.0489 -0.7426 0.6720
H -0.5481 -1.9047 3.0770
H -0.4843 0.9516 -0.4235
N 0.1818 -0.5413 -1.7240
C -0.1314 -0.9052 3.1990
H -0.6188 -0.4016 4.0274
H 0.1705 2.1689 -2.2551
C 0.0481 0.1302 -2.9282
H 1.9451 0.1298 3.6399
C -0.3103 -0.0896 1.9378
C -0.1055 -0.0592 -0.4737
O 0.3467 -0.4304 -3.9595
O -0.7184 1.0565 2.0052
H 0.5400 -1.4795 -1.8184
H 0.4378 -1.7516 0.6901
C -0.4697 1.5412 -2.8730
S 1.6304 -1.1672 3.5471
SMILES: CC(=O)N/C=C/C(=O)CS

19
C6H9NO2S
C 0.5516 0.2166 -1.1242
H -3.4418 -0.2732 -1.3993
O -1.3521 -0.1216 0.9861
H 1.2319 0.3336 -1.9559
C -3.0653 -0.7766 -0.5101
H 0.4893 0.4079 0.8915
H -3.7136 -0.5690 0.3355
C 2.8513 1.1493 1.6475
S -3.0872 -2.5446 -0.9192
H 2.0285 1.4812 2.2768
H -2.5892 -2.9602 0.2511
C -0.7282 -0.1851 -1.2949
H 3.2351 0.2120 2.0495
C 2.4175 0.9213 0.2255
N 1.1011 0.5116 0.0906
H 3.6514 1.8818 1.6575
H -1.0713 -0.4107 -2.2923
O 3.1502 1.0549 -0.7289
C -1.6592 -0.3292 -0.1866
SMILES: CC(=O)N/C=C\C(=O)CS